## Computed reaction thermochemistry (gas phase, 298.15 K, from a machine-learned potential, ±0.02 eV)

reaction	type	heat of reaction (eV)	ΔG (eV)
fluoromethyloxirane, FCC1CO1 + methane, C ⇌ methyloxirane, CC1CO1 + fluoromethane, CF	exchange of groups with methane	0.144	0.101
fluoromethyloxirane, FCC1CO1 + chlorine, ClCl ⇌ FCC1OC1Cl + hydrogen chloride, Cl	chlorination of a saturated carbon	-1.311	-1.285
fluoromethyloxirane, FCC1CO1 + water, O ⇌ OCC(O)CF	opening of the epoxide with water	-1.068	-0.597
fluoromethyloxirane, FCC1CO1 + chlorine, ClCl ⇌ FCC1(Cl)CO1 + hydrogen chloride, Cl	chlorination of a saturated carbon	-1.352	-1.315